Conformers, computed (gas phase, atoms numbered as in the SMILES, hydrogens last, machine-learned potential, ±0.1 kcal/mol)

C=C(C)[C@@H]1N[C@@H]1CC

| conformer | shape | energy above the lowest (kcal/mol) |
| --- | --- | --- |
| 1 | C1-C2-C4-N5 -13°; N5-C6-C7-C8 77° | 0.00 |
| 2 | C1-C2-C4-N5 -6°; N5-C6-C7-C8 -161° | 0.10 |
| 3 | C1-C2-C4-N5 -21°; N5-C6-C7-C8 74° | 1.45 |
| 4 | C1-C2-C4-N5 -10°; N5-C6-C7-C8 -168° | 1.49 |
| 5 | C1-C2-C4-N5 169°; N5-C6-C7-C8 -160° | 1.66 |

C=C(C)[C@@H]1N[C@@H]1CC#N

| conformer | shape | energy above the lowest (kcal/mol) |
| --- | --- | --- |
| 1 | C1-C2-C4-N5 -12°; N5-C6-C7-C8 -157° | 0.00 |
| 2 | C1-C2-C4-N5 -10°; N5-C6-C7-C8 81° | 0.90 |
| 3 | C1-C2-C4-N5 129°; N5-C6-C7-C8 -162° | 1.90 |
| 4 | C1-C2-C4-N5 -16°; N5-C6-C7-C8 -161° | 2.27 |
| 5 | C1-C2-C4-N5 132°; N5-C6-C7-C8 83° | 2.63 |

C=C(C)[C@@H]1N[C@H]1CC#N

| conformer | shape | energy above the lowest (kcal/mol) |
| --- | --- | --- |
| 1 | C1-C2-C4-N5 -15°; N5-C6-C7-C8 153° | 0.00 |
| 2 | C1-C2-C4-N5 -15°; N5-C6-C7-C8 -84° | 0.80 |
| 3 | C1-C2-C4-N5 104°; N5-C6-C7-C8 158° | 0.99 |
| 4 | C1-C2-C4-N5 99°; N5-C6-C7-C8 -83° | 1.44 |